Enthalpies of homolysis (computed, isolated molecules, 298.15 K, ±0.02 eV)

**C#CC(C=C)OC=C**

bond,radicals formed,enthalpy of homolysis (eV)
C-H,[C]#CC(C=C)OC=C + [H],5.784
C-H,[CH]=COC(C#C)C=C + [H],4.890
C-H,[CH]=CC(C#C)OC=C + [H],4.852
C-H,C#CC([C]=C)OC=C + [H],4.801
C-H,C#CC(C=C)O[C]=C + [H],4.773
C-C,[C]#C + C=C[CH]OC=C,4.547
C-O,C#CC([O])C=C + [CH]=C,4.402
C-C,C#C[CH]OC=C + [CH]=C,3.788
C-H,C#C[C](C=C)OC=C + [H],3.313
C-O,C#C[CH]C=C + C=C[O],1.791

**C#CC(C=C)OC=CC(N)=O**

bond,radicals formed,enthalpy of homolysis (eV)
C-H,[C]#CC(C=C)OC=CC(N)=O + [H],5.802
C-H,[CH]=CC(C#C)OC=CC(N)=O + [H],4.854
C-H,C#CC(C=C)OC=[C]C(N)=O + [H],4.840
N-H,C#CC(C=C)OC=CC([NH])=O + [H],4.836
C-H,C#CC([C]=C)OC=CC(N)=O + [H],4.811
C-H,C#CC(C=C)O[C]=CC(N)=O + [H],4.786
C-C,[C]#C + C=C[CH]OC=CC(N)=O,4.579
C-O,C#CC([O])C=C + [CH]=CC(N)=O,4.477
C-C,[CH]=COC(C#C)C=C + N[C]=O,4.426
C-N,C#CC(C=C)OC=C[C]=O + [NH2],4.190
C-C,C#C[CH]OC=CC(N)=O + [CH]=C,3.800
C-H,C#C[C](C=C)OC=CC(N)=O + [H],3.273
C-O,C#C[CH]C=C + NC(=O)C=C[O],1.745

**C#CC=COC(C=C)C(=O)O**

bond,radicals formed,enthalpy of homolysis (eV)
C-C,[C]#C + [CH]=COC(C=C)C(=O)O,6.038
C-H,[C]#CC=COC(C=C)C(=O)O + [H],5.509
C-H,[CH]=CC(OC=CC#C)C(=O)O + [H],4.867
C-H,C#CC=[C]OC(C=C)C(=O)O + [H],4.828
C-H,C#CC=COC([C]=C)C(=O)O + [H],4.825
O-H,C#CC=COC(C=C)C([O])=O + [H],4.818
C-O,C#CC=COC([C]=O)C=C + [OH],4.714
C-O,[CH]=CC#C + C=CC([O])C(=O)O,4.448
C-H,C#C[C]=COC(C=C)C(=O)O + [H],4.434
C-C,C#CC=CO[CH]C(=O)O + [CH]=C,3.954
C-H,C#CC=CO[C](C=C)C(=O)O + [H],3.427
C-C,C#CC=CO[CH]C=C + O=[C]O,3.137
C-O,C#CC=C[O] + C=C[CH]C(=O)O,1.598

**C#CC=COC(C=C)SC**

bond,radicals formed,enthalpy of homolysis (eV)
C-C,[C]#C + [CH]=COC(C=C)SC,6.129
C-H,[C]#CC=COC(C=C)SC + [H],5.469
C-H,[CH]=CC(OC=CC#C)SC + [H],4.880
C-H,C#CC=COC([C]=C)SC + [H],4.779
C-H,C#CC=[C]OC(C=C)SC + [H],4.771
C-H,C#C[C]=COC(C=C)SC + [H],4.459
C-O,[CH]=CC#C + C=CC([O])SC,4.311
C-C,C#CC=CO[CH]SC + [CH]=C,4.179
C-H,C#CC=COC(C=C)S[CH2] + [H],4.155
C-H,C#CC=CO[C](C=C)SC + [H],3.563
C-S,C#CC=COC([S])C=C + [CH3],3.269
C-S,C#CC=CO[CH]C=C + C[S],2.524
C-O,C#CC=C[O] + C=C[CH]SC,1.809